Conformers of CC(=O)c1ccc2c(C(F)(F)F)c[nH]c2c1, computed (gas phase, atoms numbered as in the SMILES, hydrogens last, ±0.4 kJ/mol)

conformer	shape	relative energy (kJ/mol)
1	C1-C2-C4-C5 0°; C7-C8-C9-F10 61°	0.00
2	C1-C2-C4-C5 -180°; C7-C8-C9-F10 -59°	3.20